# Bond dissociation enthalpies (calculated, gas phase, 298.15 K, ±2 kJ/mol)

## C#CC1CC(C=O)C(=O)O1

bond: radicals formed; bond dissociation enthalpy (kJ/mol)
- C-H: [C]#CC1CC(C=O)C(=O)O1 + [H]; 559.7
- C-C: [C]#C + O=CC1C[CH]OC1=O; 504.2
- C-H: C#CC1[CH]C(C=O)C(=O)O1 + [H]; 424.3
- C-H: C#CC1CC([C]=O)C(=O)O1 + [H]; 385.9
- C-H: C#CC1C[C](C=O)C(=O)O1 + [H]; 371.8
- C-H: C#C[C]1CC(C=O)C(=O)O1 + [H]; 362.0
- C-C: C#CC1C[CH]C(=O)O1 + [CH]=O; 325.1

## C#CC1CC(CC)OC1=O

- C-H: [C]#CC1CC(CC)OC1=O + [H]; 559.5
- C-C: [C]#C + CCC1C[CH]C(=O)O1; 489.8
- C-H: C#CC1CC(C[CH2])OC1=O + [H]; 426.9
- C-H: C#CC1[CH]C(CC)OC1=O + [H]; 420.6
- C-H: C#CC1CC([CH]C)OC1=O + [H]; 418.1
- C-H: C#CC1C[C](CC)OC1=O + [H]; 404.2
- C-C: C#CC1CC([CH2])OC1=O + [CH3]; 381.9
- C-C: C#CC1C[CH]OC1=O + [CH2]C; 375.3
- C-H: C#C[C]1CC(CC)OC1=O + [H]; 351.0

## C#CC1CC(CN)C(=O)O1

- C-H: [C]#CC1CC(CN)C(=O)O1 + [H]; 558.4
- C-C: [C]#C + NCC1C[CH]OC1=O; 504.4
- C-H: C#CC1[CH]C(CN)C(=O)O1 + [H]; 425.2
- N-H: C#CC1CC(C[NH])C(=O)O1 + [H]; 423.3
- C-H: C#CC1C[C](CN)C(=O)O1 + [H]; 394.1
- C-H: C#CC1CC([CH]N)C(=O)O1 + [H]; 384.7
- C-N: C#CC1CC([CH2])C(=O)O1 + [NH2]; 368.2
- C-H: C#C[C]1CC(CN)C(=O)O1 + [H]; 360.7
- C-C: C#CC1C[CH]C(=O)O1 + [CH2]N; 335.5